Calculated molecules in contact (gas phase, best geometry found, against the relaxed molecules far apart, machine-learned potential, ±0.1 kcal/mol)

| pair | energy gained on contact (kcal/mol) | closest contact |
| --- | --- | --- |
| ClC(Cl)Cl (chloroform) with FF (fluorine) | 1.2 | H···F 2.73 Å |
| CC/C=N/C[SiH3] with O=c1cccc[nH]1 (2-pyridone) | 6.6 | N···H 2.36 Å |
| CBCC(N)=O with c1ccncc1 (pyridine) | 7.0 | H···N 1.99 Å |
| C/N=C/CSC with CNC(C)=O (N-methylacetamide) | 8.3 | N···H 2.04 Å |